## Computed deprotonation enthalpies (isolated molecules, 298.15 K, ±2 kJ/mol)

### N#Cc1ccc(S)cc1

{"ion_formed": "N#Cc1ccc([S-])cc1", "atom": "S", "deprotonation_enthalpy_kj_per_mol": 1364}

### OB(O)Cc1cnno1

{"ion_formed": "[O-]B(O)Cc1cnno1", "atom": "O", "deprotonation_enthalpy_kj_per_mol": 1437}

### C=CCC(N)(O)C#CC

{"ion_formed": "C=CCC(N)([O-])C#CC", "atom": "O", "deprotonation_enthalpy_kj_per_mol": 1522}
{"ion_formed": "C=CCC([NH-])(O)C#CC", "atom": "N", "deprotonation_enthalpy_kj_per_mol": 1574}

### OB(O)c1nccnn1

{"ion_formed": "[O-]B(O)c1nccnn1", "atom": "O", "deprotonation_enthalpy_kj_per_mol": 1445}

### CN(C)C1CCC(=O)N1

{"ion_formed": "CN(C)C1CCC(=O)[N-]1", "atom": "N", "deprotonation_enthalpy_kj_per_mol": 1499}
{"ion_formed": "CN(C)C1C[CH-]C(=O)N1", "atom": "C", "deprotonation_enthalpy_kj_per_mol": 1568}

### Nc1nc(C=O)n[nH]1

{"ion_formed": "Nc1nc(C=O)n[n-]1", "atom": "N", "deprotonation_enthalpy_kj_per_mol": 1386}
{"ion_formed": "[NH-]c1nc(C=O)n[nH]1", "atom": "N", "deprotonation_enthalpy_kj_per_mol": 1439}

### C#Cc1cc(N)on1

{"ion_formed": "C#Cc1cc([NH-])on1", "atom": "N", "deprotonation_enthalpy_kj_per_mol": 1454}
{"ion_formed": "[C-]#Cc1cc(N)on1", "atom": "C", "deprotonation_enthalpy_kj_per_mol": 1538}

### C#CC(CO)CO

{"ion_formed": "C#CC(C[O-])CO", "atom": "O", "deprotonation_enthalpy_kj_per_mol": 1480}
{"ion_formed": "[C-]#CC(CO)CO", "atom": "C", "deprotonation_enthalpy_kj_per_mol": 1522}

### CSC1CCN(O)C1

{"ion_formed": "CSC1CCN([O-])C1", "atom": "O", "deprotonation_enthalpy_kj_per_mol": 1541}